Enthalpies of isomers, calculated (isolated molecules, 298.15 K):

C7H11ClN2O (±0.02 eV)

isomer,enthalpy above the lowest of these (eV)
CN(CCC#N)C(=O)CCCl,0.423
CN(CCCl)C(=O)CCC#N,0.417
CO/C(CCCl)=N/CCC#N,1.152
CC(=O)NCC[C@H](Cl)CC#N,0.000
CC#C[C@H](N)C(=O)NCCCl,1.635
C=C[C@H](N/C=C\CCl)C(N)=O,1.087
CO/C(CCC#N)=N/CCCl,1.187

C16H19NO (±0.03 eV)

isomer,enthalpy above the lowest of these (eV)
CC(=O)Nc1ccc2cccc(C(C)(C)C)c2c1,0.000
CC(C)c1cc(Cc2ccccc2)cc(CO)n1,0.663

C9H13ClN6O3S (±0.013 eV)

isomer,enthalpy above the lowest of these (eV)
O=C(CN[C@H]1CSC[C@H](Cl)C1)n1nnc(/C(O)=N/O)n1,0.000
O=C(CN[C@H]1CSC[C@H](Cl)C1)n1nnc(/C(O)=N\O)n1,0.231
O=C(CN[C@H]1CSC[C@@H](Cl)C1)n1nnc(/C(O)=N/O)n1,0.022
O=C(CN[C@H]1CSC[C@@H](Cl)C1)n1nnc(/C(O)=N\O)n1,0.203

C10H14O2Si (±0.02 eV)

isomer,enthalpy above the lowest of these (eV)
C[Si](C)(C)c1cccc(C(=O)O)c1,0.000
C[Si](C)(C)c1ccc(C(=O)O)cc1,0.010
C[Si](C)(CC(=O)O)c1ccccc1,0.092